## Computed tautomers (gas phase, 298.15 K, machine-learned potential, ±2 kJ/mol)

tautomer A	tautomer B	ΔH (A to B) (kJ/mol)	ΔG (A to B) (kJ/mol)
FC(F)(F)c1cnc(S)nc1	FC(F)(F)c1cnc(=S)[nH]c1	29.6	29.9
C=CC1CCCC(OC(C)=O)O1	C=CC1CCCC(OC(=C)O)O1	101.4	105.3
NC=Cc1ccc(F)cc1	N=CCc1ccc(F)cc1	6.2	4.0